## Geometry (calculated, isolated molecules, Å, at the energy minimum)

### CCC(=O)COC(F)(F)F, C5H7F3O2

Rotational constants (GHz): 2.830, 0.624, 0.567

17
C5H7F3O2
C 0.87 2.56 -0.82
C 0.62 1.23 -0.15
C -0.40 0.40 -0.88
O -0.94 0.75 -1.90
C -0.78 -0.96 -0.32
O -0.04 -1.21 0.88
C -0.31 -2.39 1.47
F -1.60 -2.49 1.82
F -0.04 -3.43 0.68
F 0.42 -2.48 2.56
H -0.04 3.15 -0.88
H 1.23 2.42 -1.84
H 1.62 3.13 -0.27
H 1.53 0.64 -0.06
H 0.26 1.36 0.88
H -0.55 -1.72 -1.07
H -1.85 -0.96 -0.11

### CCC(=O)CS(C)(=O)=O, C5H10O3S

Rotational constants (GHz): 2.797, 0.859, 0.801

19
C5H10O3S
C 0.82 2.78 -0.17
C -0.30 1.78 0.06
C -0.10 0.49 -0.68
O 0.84 0.27 -1.42
C -1.13 -0.60 -0.43
S -0.58 -1.72 0.84
C 0.78 -2.57 0.10
O -1.63 -2.66 1.07
O -0.07 -0.92 1.92
H 0.90 3.03 -1.23
H 1.78 2.37 0.15
H 0.63 3.69 0.39
H -0.40 1.52 1.12
H -1.27 2.18 -0.24
H -2.07 -0.21 -0.05
H -1.30 -1.18 -1.34
H 1.52 -1.85 -0.24
H 0.41 -3.17 -0.73
H 1.18 -3.21 0.88

### CCC(=O)Cc1ccc(N)cc1, C10H13NO

Rotational constants (GHz): 1.937, 0.466, 0.459

25
C10H13NO
C -0.68 2.46 -2.62
C 0.39 1.56 -2.03
C 0.08 0.09 -2.20
O -0.83 -0.31 -2.88
C 0.97 -0.87 -1.43
C 0.53 -0.93 0.01
C 1.34 -0.45 1.04
C 0.92 -0.48 2.36
C -0.34 -0.98 2.69
N -0.75 -1.07 4.02
C -1.16 -1.46 1.66
C -0.73 -1.43 0.34
H -1.64 2.30 -2.13
H -0.82 2.25 -3.68
H -0.41 3.51 -2.50
H 1.36 1.74 -2.50
H 0.53 1.75 -0.96
H 0.88 -1.85 -1.90
H 2.01 -0.55 -1.49
H 2.32 -0.06 0.80
H 1.57 -0.11 3.14
H -0.31 -0.40 4.63
H -1.75 -1.08 4.15
H -2.14 -1.86 1.90
H -1.38 -1.79 -0.44